**Calculated enthalpies of isomers of C13H20Si (gas phase, 298.15 K, from a machine-learned potential, ±0.6 kcal/mol)**

| isomer | enthalpy above the lowest of these (kcal/mol) |
| --- | --- |
| C/C(=C\c1ccc(C)cc1)[Si](C)(C)C | 0.0 |
| C[Si](C)(C)[C@@H]1CC[C@H]1c1ccccc1 | 9.1 |